## Geometry, computed (gas phase, Å, at the energy minimum)

### CC(=O)N[C@H]1CCC[C@@H](N)O1, C7H14N2O2

25
CC(=O)N[C@H]1CCC[C@@H](N)O1
O 1.3736 -2.6778 -0.7095
H 0.7262 0.1064 2.6043
H 1.7120 1.5227 2.3003
H -0.1975 2.6685 1.2174
N 0.2344 -0.8489 -1.3662
C 0.9610 -2.4375 -3.0539
C -0.3810 1.7740 1.8197
H 1.4971 1.1700 -0.1577
C 0.8867 0.9317 1.9051
C 0.0302 -0.3631 -0.0252
H 2.0723 -0.3309 0.5876
N -2.6721 1.7962 1.0168
H -1.7592 0.1214 1.7808
H -0.2042 -1.2224 0.6149
H -3.4095 1.2703 0.5688
H 0.5067 -1.7211 -3.7348
H 0.4632 -3.3990 -3.1578
C -1.5050 0.9931 1.1662
C 1.2368 0.3661 0.5348
H 2.0068 -2.5742 -3.3177
C 0.8823 -2.0146 -1.6083
H -2.4694 2.5994 0.4362
H -0.1975 -0.3297 -2.1088
O -1.0840 0.5013 -0.1194
H -0.7100 2.0978 2.8064

Rotational constants (GHz): 2.301, 0.601, 0.514

### NC(=O)C(=O)O, C2H3NO3

9
NC(=O)C(=O)O
N 0.8845 -0.4541 -1.0891
O 0.9357 1.3185 0.9884
O -1.2314 -1.0028 -0.4131
H 1.6730 0.1336 -0.8845
C -0.0538 0.6618 0.8196
O -1.1460 0.7278 1.5652
H -1.7644 0.0802 1.1814
H 0.8987 -1.0972 -1.8582
C -0.1961 -0.3678 -0.3095

Rotational constants (GHz): 5.766, 3.821, 2.298

### COc1ccc([C@H]2COC(=O)[C@H]2C2CC2)cc1, C14H16O3

33
COc1ccc([C@H]2COC(=O)[C@H]2C2CC2)cc1
O -1.5863 3.1174 0.9305
C 1.4389 -2.2010 1.0841
H 1.4454 3.7552 -1.3413
O 2.4524 -2.9408 1.6055
H 0.8441 1.5730 -0.3259
H 0.3151 -1.4252 -2.0118
C 0.5048 -1.4999 1.8395
H 0.1269 1.7658 -3.3274
H 0.5394 -1.5056 2.9176
H -3.1920 -0.7033 0.4045
H -0.2247 3.9008 -2.0448
H 1.6662 -3.4131 3.4675
O -2.8640 1.2927 0.7189
C -0.5877 -0.7321 -0.1910
C -1.8704 2.1296 0.3208
C 0.7898 1.9705 -2.4984
C -1.2477 1.5945 -0.9599
H -1.8123 2.0617 -1.7760
C 0.2015 1.9374 -1.1152
C 2.5580 -2.9756 3.0157
C 0.3613 -1.4446 -0.9302
H -1.2085 -0.2294 1.8052
H 1.8004 1.6144 -2.6267
H 2.7186 -1.9766 3.4239
C -2.9647 0.1793 -0.1868
C 1.3608 -2.1719 -0.3093
H 2.0912 -2.7260 -0.8813
C -1.6205 0.0993 -0.9096
C 0.5776 3.2488 -1.7330
C -0.4975 -0.7732 1.1964
H -1.7521 -0.2977 -1.9156
H 3.4179 -3.5991 3.2356
H -3.7821 0.3745 -0.8819

Rotational constants (GHz): 0.775, 0.295, 0.261

### CCO[C@H](N[C@H]1CCCN1)[C@@H]1C[C@](CC)(C(C)=O)CCN1, C16H31N3O2

52
CCO[C@H](N[C@H]1CCCN1)[C@@H]1C[C@](CC)(C(C)=O)CCN1
H -0.2749 0.7051 -3.8256
C 0.3187 -0.7320 3.2302
H -1.2050 2.7688 -4.7499
H -3.2963 -1.6704 1.6205
H -0.2665 1.1275 1.4146
H -2.6153 -3.2132 1.0901
H -0.0022 -1.3886 4.0387
C -2.2586 1.1318 -2.0222
H -0.8803 -1.6624 1.8828
C 1.6744 -1.1879 2.7016
H 3.7335 0.6089 3.6293
C 3.8036 1.1771 2.7031
H 1.6044 -2.2361 2.4020
H -1.4228 0.0942 -5.0358
H 2.4255 -1.1510 3.4910
H -4.3068 -2.8346 0.7509
C 0.9901 -0.3403 0.4494
C -2.1140 2.4703 -2.7720
H 1.2431 0.3223 -0.3788
C -1.3318 0.6739 -4.1194
N -1.1832 0.9832 -1.0376
H -1.8034 -0.7325 -2.6861
C -3.3044 -2.4122 0.8233
O -1.5857 -1.2580 -0.4836
H 3.9991 2.2160 2.9644
H 0.3854 0.2729 3.6537
N -2.1887 0.1188 -3.0727
H 3.8091 0.5679 -0.5237
H 4.6691 0.8031 2.1556
C -1.4720 0.0557 0.0383
C 3.3432 -1.0440 0.8510
C -1.8807 2.0861 -4.2391
H -0.9561 1.8842 -0.6351
H 2.6287 1.6640 0.9690
H 1.7030 1.5189 2.4374
H -2.4131 0.2981 0.5544
C 3.8258 -0.5198 -0.4820
H -3.6213 -1.0260 -0.8008
C 2.5255 1.0693 1.8798
H -2.9874 3.1040 -2.6374
C -0.3426 0.0920 1.0634
H -2.8993 -2.5540 -1.2856
N -0.7314 -0.7141 2.2139
C -2.9078 -1.7973 -0.5021
O 3.9047 -1.9781 1.3825
H -2.8252 2.0608 -4.7806
H -1.2483 3.0081 -2.3816
H 3.1646 -0.8851 -1.2687
H 0.8485 -1.3412 0.0307
C 2.1274 -0.3704 1.4879
H -3.2328 1.0552 -1.5239
H 4.8303 -0.8890 -0.6651

Rotational constants (GHz): 0.430, 0.181, 0.152

### CCCC[C@H](Br)[C@H]1CO1, C7H13BrO

22
CCCC[C@H](Br)[C@H]1CO1
C -0.1396 -1.1657 -0.1082
H -0.9883 -3.7914 -0.3637
C -0.6418 -1.8955 -1.3461
H 0.3005 0.7024 -1.0754
C 0.2005 1.1146 0.9830
H 0.9138 -1.4127 0.0559
H 1.1950 0.7905 1.2834
H 0.5884 -3.6630 -1.1358
H -0.6851 -1.5213 0.7685
C -0.2876 0.3423 -0.2252
H 1.9647 2.9945 2.0022
C 1.2192 3.4447 1.3591
C -0.4653 -3.4026 -1.2376
H -1.3297 0.6065 -0.4206
H 1.0080 4.4915 1.5287
C 0.2012 2.5947 0.7575
H -1.6974 -1.6572 -1.4972
O 1.3040 3.0632 -0.0219
H -0.8534 -3.9156 -2.1163
Br -0.9387 0.7745 2.5420
H -0.1115 -1.5238 -2.2263
H -0.7571 3.0296 0.4939

Rotational constants (GHz): 1.346, 0.603, 0.434